**Calculated reaction enthalpies from bond strengths (isolated molecules, 298.15 K, bond dissociation enthalpies in kJ/mol, machine-learned potential, ±2 kJ/mol)**

CCC1CC(C(C)=O)CO1 + Cl (hydrogen chloride) → CCC1CC(Cl)CO1 + CC=O (acetaldehyde); broken C-C in CCC1CC(C(C)=O)CO1 339.5, Cl-H in Cl (hydrogen chloride) 431.1; formed C-Cl in CCC1CC(Cl)CO1 347.2, C-H in CC=O (acetaldehyde) 372.9; ΔH 770.6 - 720.1 = 50.5 kJ/mol